## Computed conformers of C#CCBCCC=C (isolated molecules, atoms numbered as in the SMILES, hydrogens last, from a machine-learned potential, ±0.4 kJ/mol)

conformer: shape | ΔE (kJ/mol)
1: C2-C3-B4-C5 2°; C3-B4-C5-C6 160°; B4-C5-C6-C7 -68°; C5-C6-C7-C8 116° | 0.0
2: C2-C3-B4-C5 2°; C3-B4-C5-C6 168°; B4-C5-C6-C7 175°; C5-C6-C7-C8 120° | 0.9
3: C2-C3-B4-C5 156°; C3-B4-C5-C6 148°; B4-C5-C6-C7 -67°; C5-C6-C7-C8 113° | 4.5
4: C2-C3-B4-C5 176°; C3-B4-C5-C6 -10°; B4-C5-C6-C7 175°; C5-C6-C7-C8 118° | 5.2
5: C2-C3-B4-C5 118°; C3-B4-C5-C6 170°; B4-C5-C6-C7 -65°; C5-C6-C7-C8 -119° | 6.3